**Calculated enthalpies of isomers of C12H25N3OS (gas phase, 298.15 K, ±1.1 kJ/mol)**

| isomer | relative enthalpy (kJ/mol) |
| --- | --- |
| ON[C@@H]1CCNC[C@H](SC[C@@H]2CCCCN2)C1 | 38 |
| ON[C@@H]1CCNC[C@@H](SC[C@H]2CCCCN2)C1 | 32 |
| ON[C@@H]1CCNC[C@H](SC[C@H]2CCCCN2)C1 | 21 |
| ON[C@@H]1CCNC[C@@H](SC[C@@H]2CCCCN2)C1 | 0 |